Effects of one substituent (calculated, gas phase, 298.15 K, machine-learned potential, ±0.02 eV)

**Bond dissociation enthalpy**

{"substituent": "tert-butyl", "molecule": "CC(C)(C)C(N)C(=O)NCO", "product": "CC(C)(C)C(N)[C]=O + [NH]CO", "bond_dissociation_enthalpy_ev": 4.257}
{"substituent": "2-hydroxyethyl", "molecule": "NC(CCO)C(=O)NCO", "product": "NC([C]=O)CCO + [NH]CO", "bond_dissociation_enthalpy_ev": 4.269}
{"substituent": "H", "molecule": "NCC(=O)NCO", "product": "NC[C]=O + [NH]CO", "bond_dissociation_enthalpy_ev": 4.281}
{"substituent": "ethyl", "molecule": "CCC(N)C(=O)NCO", "product": "CCC(N)[C]=O + [NH]CO", "bond_dissociation_enthalpy_ev": 4.284}
{"substituent": "benzyl", "molecule": "NC(Cc1ccccc1)C(=O)NCO", "product": "NC([C]=O)Cc1ccccc1 + [NH]CO", "bond_dissociation_enthalpy_ev": 4.321}
{"substituent": "methylthio", "molecule": "CSC(N)C(=O)NCO", "product": "CSC(N)[C]=O + [NH]CO", "bond_dissociation_enthalpy_ev": 4.329}
{"substituent": "ethynyl", "molecule": "C#CC(N)C(=O)NCO", "product": "C#CC(N)[C]=O + [NH]CO", "bond_dissociation_enthalpy_ev": 4.333}
{"substituent": "cyclopropyl", "molecule": "NC(C(=O)NCO)C1CC1", "product": "NC([C]=O)C1CC1 + [NH]CO", "bond_dissociation_enthalpy_ev": 4.338}
{"substituent": "trifluoromethyl", "molecule": "NC(C(=O)NCO)C(F)(F)F", "product": "NC([C]=O)C(F)(F)F + [NH]CO", "bond_dissociation_enthalpy_ev": 4.339}
{"substituent": "methoxy", "molecule": "COC(N)C(=O)NCO", "product": "COC(N)[C]=O + [NH]CO", "bond_dissociation_enthalpy_ev": 4.339}
{"substituent": "methoxycarbonyl", "molecule": "COC(=O)C(N)C(=O)NCO", "product": "COC(=O)C(N)[C]=O + [NH]CO", "bond_dissociation_enthalpy_ev": 4.349}
{"substituent": "phenyl", "molecule": "NC(C(=O)NCO)c1ccccc1", "product": "NC([C]=O)c1ccccc1 + [NH]CO", "bond_dissociation_enthalpy_ev": 4.350}
{"substituent": "mercapto", "molecule": "NC(S)C(=O)NCO", "product": "NC(S)[C]=O + [NH]CO", "bond_dissociation_enthalpy_ev": 4.355}
{"substituent": "chloro", "molecule": "NC(Cl)C(=O)NCO", "product": "NC(Cl)[C]=O + [NH]CO", "bond_dissociation_enthalpy_ev": 4.356}
{"substituent": "formyl", "molecule": "NC(C=O)C(=O)NCO", "product": "NC([C]=O)C=O + [NH]CO", "bond_dissociation_enthalpy_ev": 4.440}
{"substituent": "nitro", "molecule": "NC(C(=O)NCO)[N+](=O)[O-]", "product": "NC([C]=O)[N+](=O)[O-] + [NH]CO", "bond_dissociation_enthalpy_ev": 4.442}
{"substituent": "hydroxy", "molecule": "NC(O)C(=O)NCO", "product": "NC(O)[C]=O + [NH]CO", "bond_dissociation_enthalpy_ev": 4.510}
{"substituent": "carboxy", "molecule": "NC(C(=O)O)C(=O)NCO", "product": "NC([C]=O)C(=O)O + [NH]CO", "bond_dissociation_enthalpy_ev": 4.515}
{"substituent": "acetamido", "molecule": "CC(=O)NC(N)C(=O)NCO", "product": "CC(=O)NC(N)[C]=O + [NH]CO", "bond_dissociation_enthalpy_ev": 4.542}
{"substituent": "carbamoyl", "molecule": "NC(=O)C(N)C(=O)NCO", "product": "NC(=O)C(N)[C]=O + [NH]CO", "bond_dissociation_enthalpy_ev": 4.560}

{"substituent": "vinyl", "molecule": "C=CCCCCCF", "product": "C=C[CH]CCCCF + [H]", "bond_dissociation_enthalpy_ev": 3.706}
{"substituent": "phenyl", "molecule": "FCCCCCc1ccccc1", "product": "FCCCC[CH]c1ccccc1 + [H]", "bond_dissociation_enthalpy_ev": 3.825}
{"substituent": "acetyl", "molecule": "CC(=O)CCCCCF", "product": "CC(=O)[CH]CCCCF + [H]", "bond_dissociation_enthalpy_ev": 3.990}
{"substituent": "dimethylamino", "molecule": "CN(C)CCCCCF", "product": "CN(C)[CH]CCCCF + [H]", "bond_dissociation_enthalpy_ev": 3.994}
{"substituent": "methylthio", "molecule": "CSCCCCCF", "product": "CS[CH]CCCCF + [H]", "bond_dissociation_enthalpy_ev": 4.007}
{"substituent": "carboxy", "molecule": "O=C(O)CCCCCF", "product": "O=C(O)[CH]CCCCF + [H]", "bond_dissociation_enthalpy_ev": 4.059}
{"substituent": "carbamoyl", "molecule": "NC(=O)CCCCCF", "product": "NC(=O)[CH]CCCCF + [H]", "bond_dissociation_enthalpy_ev": 4.063}
{"substituent": "hydroxy", "molecule": "OCCCCCF", "product": "O[CH]CCCCF + [H]", "bond_dissociation_enthalpy_ev": 4.065}
{"substituent": "mercapto", "molecule": "FCCCCCS", "product": "FCCCC[CH]S + [H]", "bond_dissociation_enthalpy_ev": 4.076}
{"substituent": "methoxycarbonyl", "molecule": "COC(=O)CCCCCF", "product": "COC(=O)[CH]CCCCF + [H]", "bond_dissociation_enthalpy_ev": 4.085}
{"substituent": "cyclopropyl", "molecule": "FCCCCCC1CC1", "product": "FCCCC[CH]C1CC1 + [H]", "bond_dissociation_enthalpy_ev": 4.214}
{"substituent": "chloro", "molecule": "FCCCCCCl", "product": "FCCCC[CH]Cl + [H]", "bond_dissociation_enthalpy_ev": 4.224}
{"substituent": "tert-butyl", "molecule": "CC(C)(C)CCCCCF", "product": "CC(C)(C)[CH]CCCCF + [H]", "bond_dissociation_enthalpy_ev": 4.279}
{"substituent": "ethyl", "molecule": "CCCCCCCF", "product": "CC[CH]CCCCF + [H]", "bond_dissociation_enthalpy_ev": 4.280}
{"substituent": "methyl", "molecule": "CCCCCCF", "product": "C[CH]CCCCF + [H]", "bond_dissociation_enthalpy_ev": 4.280}
{"substituent": "benzyl", "molecule": "FCCCCCCc1ccccc1", "product": "FCCCC[CH]Cc1ccccc1 + [H]", "bond_dissociation_enthalpy_ev": 4.291}
{"substituent": "fluoro", "molecule": "FCCCCCF", "product": "F[CH]CCCCF + [H]", "bond_dissociation_enthalpy_ev": 4.314}
{"substituent": "aminomethyl", "molecule": "NCCCCCCF", "product": "NC[CH]CCCCF + [H]", "bond_dissociation_enthalpy_ev": 4.316}
{"substituent": "methylsulfonyl", "molecule": "CS(=O)(=O)CCCCCF", "product": "CS(=O)(=O)[CH]CCCCF + [H]", "bond_dissociation_enthalpy_ev": 4.331}
{"substituent": "H", "molecule": "CCCCCF", "product": "[CH2]CCCCF + [H]", "bond_dissociation_enthalpy_ev": 4.399}

**Proton affinity**

{"substituent": "carbamoyl", "molecule": "NC(=O)C(O)C(=O)CF", "product": "NC(=O)C(O)C(=[OH+])CF", "proton_affinity_ev": 8.014}
{"substituent": "formyl", "molecule": "O=CC(O)C(=O)CF", "product": "O=CC(O)C(=[OH+])CF", "proton_affinity_ev": 8.132}
{"substituent": "phenoxy", "molecule": "O=C(CF)C(O)Oc1ccccc1", "product": "OC(Oc1ccccc1)C(=[OH+])CF", "proton_affinity_ev": 8.147}
{"substituent": "H", "molecule": "O=C(CO)CF", "product": "OCC(=[OH+])CF", "proton_affinity_ev": 8.212}
{"substituent": "2-thienyl", "molecule": "O=C(CF)C(O)c1cccs1", "product": "OC(C(=[OH+])CF)c1cccs1", "proton_affinity_ev": 8.471}
{"substituent": "methoxymethyl", "molecule": "COCC(O)C(=O)CF", "product": "COCC(O)C(=[OH+])CF", "proton_affinity_ev": 8.619}